# Interaction energies (calculated, gas phase, molecules kept rigid in the shapes that they have in contact, zero with the same shapes far apart, machine-learned potential, ±0.1 kcal/mol)

## C/C=N/C and dimethyl ether, COC, C···O

distance (Å): interaction energy (kcal/mol)
2.79: -1.6
2.99: -3.2
3.19: -3.6
3.39: -3.4
3.59: -3.0
3.89: -2.3
4.19: -1.7
4.69: -1.0
5.19: -0.6
6.19: -0.3
7.19: -0.1
9.19: 0.0

## O=CC[C@@H](O)F and furan, c1ccoc1, H···C

2.07: -3.1
2.27: -5.3
2.47: -5.8
2.67: -5.5
2.87: -4.9
3.17: -3.8
3.47: -2.9
3.97: -1.8
4.47: -1.1
5.47: -0.5
6.47: -0.2
8.47: -0.1

## O=C([SiH3])C(=O)S and thiophene, c1ccsc1, Si···S

3.47: -3.4
3.67: -4.9
3.87: -5.3
4.07: -5.1
4.27: -4.6
4.57: -3.7
4.87: -2.9
5.37: -1.8
5.87: -1.1
6.87: -0.5
7.87: -0.2
9.87: -0.1

## Fc1ccco1 and ethylene, C=C, C···C

3.20: -0.7
3.40: -1.9
3.60: -2.2
3.80: -2.0
4.00: -1.7
4.30: -1.3
4.60: -0.9
5.10: -0.5
5.60: -0.3
6.60: -0.1
7.60: 0.0
9.60: 0.0

## Nc1cccs1 and hydrogen cyanide, C#N, S···C

3.00: -3.3
3.20: -5.2
3.40: -5.7
3.60: -5.4
3.80: -4.9
4.10: -3.9
4.40: -3.1
4.90: -2.0
5.40: -1.3
6.40: -0.6
7.40: -0.3
9.40: -0.1

## acetate, CC(=O)[O-] and tetrahydrofuran, C1CCOC1, O···C

2.76: -9.4
2.96: -12.2
3.16: -12.8
3.36: -12.5
3.56: -11.6
3.86: -9.9
4.16: -8.3
4.66: -6.2
5.16: -4.6
6.16: -2.8
7.16: -1.8
9.16: -0.9